Bonds broken and formed (computed, isolated molecules, 298.15 K, bond dissociation enthalpies in kJ/mol, from a machine-learned potential, ±2 kJ/mol)

CCN1CC(F)CC1=O + F (hydrogen fluoride) -> O=C1CC(F)CN1F + CC (ethane)
Broken: N-C in CCN1CC(F)CC1=O 397.7, F-H in F (hydrogen fluoride) 570.3
Formed: N-F in O=C1CC(F)CN1F 289.3, C-H in CC (ethane) 422.8
ΔH = 968.0 - 712.1 = 255.9 kJ/mol

O=C(Cc1ccccc1)OCO + CCl (chloromethane) -> CC(=O)OCO + ClCc1ccccc1 (chloromethylbenzene)
Broken: C-C in O=C(Cc1ccccc1)OCO 341.6, C-Cl in CCl (chloromethane) 349.7
Formed: C-C in CC(=O)OCO 399.4, C-Cl in ClCc1ccccc1 (chloromethylbenzene) 299.6
ΔH = 691.3 - 699.0 = -7.7 kJ/mol